## Reaction energies, calculated (isolated molecules, 298.15 K, ±0.5 kcal/mol)

reaction	reaction enthalpy (kcal/mol)
C=C(O)SC + hydrogen chloride (Cl) = CSC(O)CCl	-11.8
chloroethane (CCCl) + CSCO = CSC(O)CCl + methane (C)	-5.1
CSC(=O)CCl + hydrogen ([H][H]) = CSC(O)CCl	-11.5
CSC(O)CO + hydrogen chloride (Cl) = CSC(O)CCl + water (O)	-4.1
OC(CCl)SCCl + hydrogen chloride (Cl) = CSC(O)CCl + chlorine (ClCl)	27.6
CSC(O)C(Cl)Cl + hydrogen chloride (Cl) = CSC(O)CCl + chlorine (ClCl)	25.6
chloromethane (CCl) + CSC(C)O = CSC(O)CCl + methane (C)	-3.1
CSC=CCl + water (O) = CSC(O)CCl	-11.1
CC(Cl)C=CC(=O)CCN + hydrogen chloride (Cl) = CCC=CC(=O)CCN + chlorine (ClCl)	29.6
CCC(Br)C(Br)C(=O)CCN = CCC=CC(=O)CCN + bromine (BrBr)	24.6
CCC(Cl)CC(=O)CCN = CCC=CC(=O)CCN + hydrogen chloride (Cl)	13.6
CCC1CC=CCC1C(=O)CCN = CCC=CC(=O)CCN + 1,3-butadiene (C=CC=C)	36.6
CCC=CC(O)CCN = CCC=CC(=O)CCN + hydrogen ([H][H])	12.6
CCC(Br)CC(=O)CCN = CCC=CC(=O)CCN + hydrogen bromide (Br)	16.3
CCC=CC(O)(O)CCN = CCC=CC(=O)CCN + water (O)	5.2
CCC=CC(O)(CCN)OC = CCC=CC(=O)CCN + methanol (CO)	7.9